# Computed reaction enthalpies from bond strengths (isolated molecules, 298.15 K, bond dissociation enthalpies in kJ/mol, ±2 kJ/mol)

CC(=O)Nc1csnn1 + hydrogen bromide, Br → bromomethane, CBr + O=CNc1csnn1
Broken: C-C in CC(=O)Nc1csnn1 378, Br-H in hydrogen bromide, Br 365
Formed: C-Br in bromomethane, CBr 294, C-H in O=CNc1csnn1 401
ΔH = 743 - 695 = 48 kJ/mol